Reaction enthalpies from bond strengths (computed, isolated molecules, 298.15 K, bond dissociation enthalpies in kcal/mol, from a machine-learned potential, ±0.6 kcal/mol):

CC(=O)OCNc1cccc(OC(C)=O)c1 + methane, C → acetone, CC(C)=O + CC(=O)OCNc1cccc(O)c1; broken C-O in CC(=O)OCNc1cccc(OC(C)=O)c1 75.7, C-H in methane, C 104.7; formed C-C in acetone, CC(C)=O 84.2, O-H in CC(=O)OCNc1cccc(O)c1 86.8; ΔH 180.4 - 171.0 = 9.4 kcal/mol